Conformers of Cc1ccc(COCC2CC2)cc1 (calculated, isolated molecules, atoms numbered as in the SMILES, hydrogens last, ±0.4 kJ/mol)

conformer: shape | ΔE (kJ/mol)
1: C4-C5-C6-O7 -135°; C5-C6-O7-C8 69°; C6-O7-C8-C9 -177°; O7-C8-C9-C10 152° | 0.00
2: C4-C5-C6-O7 -42°; C5-C6-O7-C8 -70°; C6-O7-C8-C9 175°; O7-C8-C9-C10 -154° | 0.08
3: C4-C5-C6-O7 135°; C5-C6-O7-C8 -70°; C6-O7-C8-C9 177°; O7-C8-C9-C10 149° | 1.54
4: C4-C5-C6-O7 -46°; C5-C6-O7-C8 -70°; C6-O7-C8-C9 176°; O7-C8-C9-C10 32° | 2.99
5: C4-C5-C6-O7 -35°; C5-C6-O7-C8 179°; C6-O7-C8-C9 178°; O7-C8-C9-C10 84° | 3.89